**Computed reaction thermochemistry (gas phase, 298.15 K, machine-learned potential, ±0.7 kcal/mol)**

reaction: ΔH (kcal/mol) | Gibbs energy of reaction (kcal/mol) | log10 K
CS(=O)c1csc(Cl)n1 + water, O ⇌ CSc1csc(Cl)n1 + hydrogen peroxide, OO: 50.3 | 48.7 | -35.7
CSc1nc(Cl)sc1[N+](=O)[O-] + water, O ⇌ CSc1csc(Cl)n1 + nitric acid, O[N+](=O)[O-]: 25.8 | 24.0 | -17.6
CSc1nc(Cl)sc1Cl + hydrogen chloride, Cl ⇌ CSc1csc(Cl)n1 + chlorine, ClCl: 24.6 | 24.3 | -17.8
ClCSc1csc(Cl)n1 + hydrogen chloride, Cl ⇌ CSc1csc(Cl)n1 + chlorine, ClCl: 27.2 | 26.2 | -19.2
CN(C)c1nc(SCCl)cs1 + hydrogen chloride, Cl ⇌ CSc1csc(N(C)C)n1 + chlorine, ClCl: 27.5 | 26.7 | -19.6
CN(C)c1nc(S(C)=O)cs1 + water, O ⇌ CSc1csc(N(C)C)n1 + hydrogen peroxide, OO: 50.7 | 49.4 | -36.2
CSc1csc(N(C)CCl)n1 + hydrogen chloride, Cl ⇌ CSc1csc(N(C)C)n1 + chlorine, ClCl: 31.5 | 30.9 | -22.6
CSc1nc(N(C)C)sc1Cl + hydrogen chloride, Cl ⇌ CSc1csc(N(C)C)n1 + chlorine, ClCl: 24.5 | 24.4 | -17.9
Nc1nc(SCCl)cs1 + hydrogen chloride, Cl ⇌ CSc1csc(N)n1 + chlorine, ClCl: 27.5 | 26.6 | -19.5
CSc1nc(N)sc1[N+](=O)[O-] + water, O ⇌ CSc1csc(N)n1 + nitric acid, O[N+](=O)[O-]: 28.6 | 26.6 | -19.5
CSc1nc(N)sc1Cl + hydrogen chloride, Cl ⇌ CSc1csc(N)n1 + chlorine, ClCl: 24.4 | 24.0 | -17.6
CS(=O)c1csc(N)n1 + water, O ⇌ CSc1csc(N)n1 + hydrogen peroxide, OO: 50.8 | 49.1 | -36.0
CSc1nc(OC(C)=O)sc1[N+](=O)[O-] + water, O ⇌ CSc1csc(OC(C)=O)n1 + nitric acid, O[N+](=O)[O-]: 26.2 | 24.1 | -17.7
CSc1csc(OC(=O)CCl)n1 + hydrogen chloride, Cl ⇌ CSc1csc(OC(C)=O)n1 + chlorine, ClCl: 22.1 | 21.2 | -15.5
CC(=O)Oc1nc(SCCl)cs1 + hydrogen chloride, Cl ⇌ CSc1csc(OC(C)=O)n1 + chlorine, ClCl: 26.9 | 25.8 | -18.9
ethane, CC + CSc1csc(OC=O)n1 ⇌ CSc1csc(OC(C)=O)n1 + methane, C: -10.4 | -9.9 | 7.3
CSc1nc(S(C)(=O)=O)sc1[N+](=O)[O-] + water, O ⇌ CSc1csc(S(C)(=O)=O)n1 + nitric acid, O[N+](=O)[O-]: 23.8 | 21.8 | -16.0
CS(=O)(=O)c1nc(SCCl)cs1 + hydrogen chloride, Cl ⇌ CSc1csc(S(C)(=O)=O)n1 + chlorine, ClCl: 26.4 | 25.2 | -18.5
CSc1csc(S(=O)(=O)CCl)n1 + hydrogen chloride, Cl ⇌ CSc1csc(S(C)(=O)=O)n1 + chlorine, ClCl: 22.6 | 21.9 | -16.0
CS(=O)c1csc(S(C)(=O)=O)n1 + water, O ⇌ CSc1csc(S(C)(=O)=O)n1 + hydrogen peroxide, OO: 49.5 | 47.8 | -35.0
CSc1nc(SC)c([N+](=O)[O-])s1 + water, O ⇌ CSc1csc(SC)n1 + nitric acid, O[N+](=O)[O-]: 26.8 | 24.8 | -18.2
CSc1nc(SCCl)cs1 + hydrogen chloride, Cl ⇌ CSc1csc(SC)n1 + chlorine, ClCl: 27.3 | 26.1 | -19.1
CSc1nc(S(C)=O)cs1 + water, O ⇌ CSc1csc(SC)n1 + hydrogen peroxide, OO: 50.4 | 48.6 | -35.7
CSc1nc(SC)c(Cl)s1 + hydrogen chloride, Cl ⇌ CSc1csc(SC)n1 + chlorine, ClCl: 24.5 | 23.9 | -17.5
O=[N+]([O-])c1nc(SCCl)cs1 + hydrogen chloride, Cl ⇌ CSc1csc([N+](=O)[O-])n1 + chlorine, ClCl: 26.3 | 25.3 | -18.5
CS(=O)c1csc([N+](=O)[O-])n1 + water, O ⇌ CSc1csc([N+](=O)[O-])n1 + hydrogen peroxide, OO: 49.1 | 47.5 | -34.8
CSc1nc([N+](=O)[O-])sc1[N+](=O)[O-] + water, O ⇌ CSc1csc([N+](=O)[O-])n1 + nitric acid, O[N+](=O)[O-]: 23.5 | 21.7 | -15.9
CSc1nc([N+](=O)[O-])sc1Cl + hydrogen chloride, Cl ⇌ CSc1csc([N+](=O)[O-])n1 + chlorine, ClCl: 24.6 | 24.1 | -17.7
ClCSc1cscn1 + hydrogen chloride, Cl ⇌ CSc1cscn1 + chlorine, ClCl: 27.3 | 26.5 | -19.4
CSc1ncsc1[N+](=O)[O-] + water, O ⇌ CSc1cscn1 + nitric acid, O[N+](=O)[O-]: 25.8 | 23.9 | -17.5
CS(=O)c1cscn1 + water, O ⇌ CSc1cscn1 + hydrogen peroxide, OO: 50.5 | 48.9 | -35.8
CSc1csc(Cl)n1 + hydrogen chloride, Cl ⇌ CSc1cscn1 + chlorine, ClCl: 26.6 | 26.1 | -19.1
CS(=O)c1nc(Br)cs1 + water, O ⇌ CSc1nc(Br)cs1 + hydrogen peroxide, OO: 47.3 | 45.7 | -33.5
CSc1nc(Br)c(Cl)s1 + hydrogen chloride, Cl ⇌ CSc1nc(Br)cs1 + chlorine, ClCl: 23.8 | 23.4 | -17.1
ClCSc1nc(Br)cs1 + hydrogen chloride, Cl ⇌ CSc1nc(Br)cs1 + chlorine, ClCl: 24.9 | 23.9 | -17.5
CSc1nc(Cl)cs1 + hydrogen bromide, Br ⇌ CSc1nc(Br)cs1 + hydrogen chloride, Cl: -1.0 | -1.0 | 0.7
CSc1nc(C(C)(C)C)c(Cl)s1 + hydrogen chloride, Cl ⇌ CSc1nc(C(C)(C)C)cs1 + chlorine, ClCl: 22.1 | 21.5 | -15.8
ethane, CC + CSc1nc(C(C)C)cs1 ⇌ CSc1nc(C(C)(C)C)cs1 + methane, C: -5.2 | -3.6 | 2.7
CC(C)(C)c1csc(SCCl)n1 + hydrogen chloride, Cl ⇌ CSc1nc(C(C)(C)C)cs1 + chlorine, ClCl: 25.6 | 24.6 | -18.0
CS(=O)c1nc(C(C)(C)C)cs1 + water, O ⇌ CSc1nc(C(C)(C)C)cs1 + hydrogen peroxide, OO: 47.8 | 46.2 | -33.9
CN=C(C)c1csc(SC)n1 + water, O ⇌ CSc1nc(C(C)=O)cs1 + methylamine, CN: 0.6 | -0.4 | 0.3
CC(=O)c1csc(SCCl)n1 + hydrogen chloride, Cl ⇌ CSc1nc(C(C)=O)cs1 + chlorine, ClCl: 25.1 | 24.1 | -17.7
CC(=O)c1csc(S(C)=O)n1 + water, O ⇌ CSc1nc(C(C)=O)cs1 + hydrogen peroxide, OO: 47.2 | 45.6 | -33.4
CSc1nc(C(C)=O)c(Cl)s1 + hydrogen chloride, Cl ⇌ CSc1nc(C(C)=O)cs1 + chlorine, ClCl: 22.1 | 21.6 | -15.8
CSc1nc(C)cs1 + fluoroform, FC(F)F ⇌ CSc1nc(C(F)(F)F)cs1 + methane, C: -2.4 | -0.4 | 0.3
CS(=O)c1nc(C(F)(F)F)cs1 + water, O ⇌ CSc1nc(C(F)(F)F)cs1 + hydrogen peroxide, OO: 46.8 | 45.2 | -33.1
FC(F)(F)c1csc(SCCl)n1 + hydrogen chloride, Cl ⇌ CSc1nc(C(F)(F)F)cs1 + chlorine, ClCl: 24.6 | 23.6 | -17.3
CSc1nc(C(F)(F)F)c(Cl)s1 + hydrogen chloride, Cl ⇌ CSc1nc(C(F)(F)F)cs1 + chlorine, ClCl: 21.3 | 20.8 | -15.2